Conformers (computed, gas phase, atoms numbered as in the SMILES, hydrogens last, ±0.1 kcal/mol)

CC(C)(C)n1cc2c(N)cccc2n1

conformer	shape	relative energy (kcal/mol)
1	C1-C2-N5-C6 120°; C7-C8-N9-H25 -37°	0.00
2	C1-C2-N5-C6 180°; C7-C8-N9-H25 -38°	1.40

CC(C)(C)n1ccc(OC(=O)c2cnc3nc(F)ccc3c2)n1

conformer	shape	relative energy (kcal/mol)
1	C1-C2-N5-C6 -2°; C7-C8-O9-C10 -7°; C8-O9-C10-O11 -1°; O9-C10-C12-C13 -179°	0.00
2	C1-C2-N5-C6 3°; C7-C8-O9-C10 -1°; C8-O9-C10-O11 1°; O9-C10-C12-C13 1°	0.05
3	C1-C2-N5-C6 -4°; C7-C8-O9-C10 -23°; C8-O9-C10-O11 -1°; O9-C10-C12-C13 -2°	0.14
4	C1-C2-N5-C6 -119°; C7-C8-O9-C10 -88°; C8-O9-C10-O11 2°; O9-C10-C12-C13 1°	0.54

CC(C)(C)n1cnc(C(=O)Nc2cc(NN)ncn2)n1

conformer	shape	relative energy (kcal/mol)
1	C1-C2-N5-C6 -2°; N7-C8-C9-O10 180°; C8-C9-N11-C12 180°; C9-N11-C12-C13 -1°; C13-C14-N15-N16 167°	0.00
2	C1-C2-N5-C6 3°; N7-C8-C9-O10 -180°; C8-C9-N11-C12 179°; C9-N11-C12-C13 2°; C13-C14-N15-N16 -15°	0.04
3	C1-C2-N5-C6 0°; N7-C8-C9-O10 0°; C8-C9-N11-C12 -178°; C9-N11-C12-C13 0°; C13-C14-N15-N16 -168°	1.38
4	C1-C2-N5-C6 59°; N7-C8-C9-O10 179°; C8-C9-N11-C12 179°; C9-N11-C12-C13 0°; C13-C14-N15-N16 -167°	1.63

CC(C)(C)n1cnc(/C=C/C2COC2)c1

conformer	shape	relative energy (kcal/mol)
1	C1-C2-N5-C6 -2°; N7-C8-C9-C10 1°; C9-C10-C11-C12 132°	0.00
2	C1-C2-N5-C6 -171°; N7-C8-C9-C10 0°; C9-C10-C11-C12 -131°	0.56
3	C1-C2-N5-C6 -119°; N7-C8-C9-C10 1°; C9-C10-C11-C12 -40°	1.91
4	C1-C2-N5-C6 -121°; N7-C8-C9-C10 180°; C9-C10-C11-C12 -49°	3.29
5	C1-C2-N5-C6 180°; N7-C8-C9-C10 179°; C9-C10-C11-C12 -50°	3.83

CC(C)(C)n1cnc(/C=C\C2COC2)c1

conformer	shape	relative energy (kcal/mol)
1	C1-C2-N5-C6 -117°; N7-C8-C9-C10 -1°; C9-C10-C11-C12 70°	0.00
2	C1-C2-N5-C6 -1°; N7-C8-C9-C10 -178°; C9-C10-C11-C12 -52°	0.94
3	C1-C2-N5-C6 -116°; N7-C8-C9-C10 -174°; C9-C10-C11-C12 166°	1.09
4	C1-C2-N5-C6 -58°; N7-C8-C9-C10 -166°; C9-C10-C11-C12 -93°	1.22
5	C1-C2-N5-C6 174°; N7-C8-C9-C10 -179°; C9-C10-C11-C12 -75°	1.54

CC(C)(C)n1cnc(C[C@H](OC(F)(F)F)[C@@H]2CC[C@H](F)C2)n1

conformer	shape	relative energy (kcal/mol)
1	C1-C2-N5-C6 -2°; N7-C8-C9-C10 -101°; C8-C9-C10-O11 180°; C9-C10-O11-C12 104°; C10-O11-C12-F13 63°	0.00
2	C1-C2-N5-C6 -122°; N7-C8-C9-C10 -130°; C8-C9-C10-O11 -168°; C9-C10-O11-C12 100°; C10-O11-C12-F13 -177°	0.07
3	C1-C2-N5-C6 -120°; N7-C8-C9-C10 -65°; C8-C9-C10-O11 -74°; C9-C10-O11-C12 126°; C10-O11-C12-F13 58°	0.38
4	C1-C2-N5-C6 -117°; N7-C8-C9-C10 -95°; C8-C9-C10-O11 -179°; C9-C10-O11-C12 100°; C10-O11-C12-F13 63°	0.85